Calculated bonds broken and formed (gas phase, 298.15 K, bond dissociation enthalpies in kcal/mol, from a machine-learned potential, ±0.5 kcal/mol)

CC(=O)OCC[N+](=O)[O-] + bromine, BrBr → CC(=O)OBr + O=[N+]([O-])CCBr: ΔH 23.0 kcal/mol
  broken: O-C in CC(=O)OCC[N+](=O)[O-] 89.2, Br-Br in bromine, BrBr 46.0
  formed: O-Br in CC(=O)OBr 42.5, C-Br in O=[N+]([O-])CCBr 69.7

CC(=O)OCCc1ccc(Cl)cc1 + hydrogen bromide, Br → Clc1ccc(Br)cc1 + ethyl acetate, CCOC(C)=O: ΔH 7.0 kcal/mol
  broken: C-C in CC(=O)OCCc1ccc(Cl)cc1 104.8, Br-H in hydrogen bromide, Br 87.2
  formed: C-Br in Clc1ccc(Br)cc1 82.1, C-H in ethyl acetate, CCOC(C)=O 102.9

CC(=O)OCCc1ccco1 + hydrogen sulfide, S → 2-mercaptofuran, Sc1ccco1 + ethyl acetate, CCOC(C)=O: ΔH 6.5 kcal/mol
  broken: C-C in CC(=O)OCCc1ccco1 113.3, S-H in hydrogen sulfide, S 90.9
  formed: C-S in 2-mercaptofuran, Sc1ccco1 94.8, C-H in ethyl acetate, CCOC(C)=O 102.9

CC(C)(C)CCC#N + hydrogen chloride, Cl → CC(C)(C)C(Cl)CC#N + hydrogen, [H][H]: ΔH 15.7 kcal/mol
  broken: C-H in CC(C)(C)CCC#N 100.4, Cl-H in hydrogen chloride, Cl 103.0
  formed: C-Cl in CC(C)(C)C(Cl)CC#N 83.6, H-H in hydrogen, [H][H] 104.1

CC(C)(C)CCC(=O)O + hydrogen fluoride, F → O=C(O)CF + neopentane, CC(C)(C)C: ΔH 15.7 kcal/mol
  broken: C-C in CC(C)(C)CCC(=O)O 85.9, F-H in hydrogen fluoride, F 136.3
  formed: C-F in O=C(O)CF 104.0, C-H in neopentane, CC(C)(C)C 102.5

CC(C)(C)CCCO + chlorine, ClCl → CC(C)(C)CC(Cl)CO + hydrogen chloride, Cl: ΔH -31.7 kcal/mol
  broken: C-H in CC(C)(C)CCCO 98.3, Cl-Cl in chlorine, ClCl 57.8
  formed: C-Cl in CC(C)(C)CC(Cl)CO 84.8, H-Cl in hydrogen chloride, Cl 103.0

CC(C)(C)CCCc1ccccc1 + chlorine, ClCl → CC(C)(C)Cl + ClCCCc1ccccc1: ΔH -27.6 kcal/mol
  broken: C-C in CC(C)(C)CCCc1ccccc1 86.0, Cl-Cl in chlorine, ClCl 57.8
  formed: C-Cl in CC(C)(C)Cl 85.4, C-Cl in ClCCCc1ccccc1 86.0

CC(C)(C)CCCl + hydrogen peroxide, OO → water, O + CC(C)(C)CC(O)Cl: ΔH -66.5 kcal/mol
  broken: H-C in CC(C)(C)CCCl 96.6, O-O in hydrogen peroxide, OO 50.1
  formed: H-O in water, O 118.6, C-O in CC(C)(C)CC(O)Cl 94.6